Calculated geometry (isolated molecules, Å, at the energy minimum)

**C#CN(CCc1cccc2c1C[C@H]2S)c1ncncn1, C15H14N4S**

34
C15H14N4S
C -1.41 -3.11 2.03
C -0.75 -2.67 1.12
N 0.10 -2.21 0.17
C 1.51 -2.11 0.53
C 1.77 -0.90 1.43
C 1.41 0.38 0.74
C 2.31 1.06 -0.09
C 1.96 2.18 -0.84
C 0.66 2.70 -0.82
C -0.22 2.04 0.01
C 0.14 0.94 0.78
C -1.24 0.79 1.40
C -1.66 2.01 0.49
S -2.32 3.49 1.28
C -0.40 -1.63 -0.97
N 0.48 -1.19 -1.87
C -0.06 -0.59 -2.92
N -1.36 -0.41 -3.14
C -2.14 -0.93 -2.19
N -1.73 -1.54 -1.09
H -2.02 -3.49 2.80
H 2.08 -2.03 -0.39
H 1.78 -3.03 1.04
H 1.19 -1.01 2.35
H 2.83 -0.90 1.71
H 3.33 0.69 -0.16
H 2.71 2.65 -1.46
H 0.39 3.56 -1.42
H -1.29 1.02 2.47
H -1.78 -0.14 1.20
H -2.39 1.74 -0.27
H -1.27 3.70 2.08
H 0.62 -0.21 -3.67
H -3.21 -0.84 -2.32

Rotational constants (GHz): 0.418, 0.279, 0.279

**C#CN(Cc1cnccc1N)[C@]12CCCCC[C@H]1SCC2, C17H23N3S**

44
C17H23N3S
C -0.14 2.97 1.62
C -0.10 1.95 0.98
N -0.00 0.81 0.25
C 1.31 0.16 0.46
C 2.44 1.06 0.06
C 3.34 1.51 1.02
N 4.41 2.27 0.77
C 4.59 2.61 -0.51
C 3.75 2.23 -1.55
C 2.63 1.44 -1.27
N 1.79 1.00 -2.27
C -1.23 -0.04 0.26
C -1.39 -0.79 1.60
C -0.67 -2.13 1.78
C -1.45 -3.32 1.23
C -1.52 -3.38 -0.29
C -2.12 -2.15 -0.97
C -1.20 -0.93 -1.00
S -1.63 0.19 -2.39
C -2.27 1.52 -1.32
C -2.43 0.88 0.04
H -0.17 3.90 2.14
H 1.43 -0.14 1.50
H 1.33 -0.74 -0.16
H 3.19 1.23 2.05
H 5.46 3.22 -0.72
H 3.96 2.55 -2.56
H 1.91 1.46 -3.16
H 0.82 0.88 -2.02
H -2.45 -0.95 1.78
H -1.06 -0.09 2.37
H 0.32 -2.12 1.34
H -0.53 -2.29 2.85
H -2.47 -3.29 1.63
H -1.01 -4.24 1.59
H -2.10 -4.25 -0.58
H -0.51 -3.53 -0.69
H -2.34 -2.41 -2.01
H -3.08 -1.89 -0.52
H -0.19 -1.28 -1.20
H -3.22 1.88 -1.72
H -1.56 2.35 -1.29
H -2.52 1.62 0.84
H -3.33 0.26 0.05

Rotational constants (GHz): 0.477, 0.204, 0.190